Bonds broken and formed, computed (gas phase, 298.15 K, bond dissociation enthalpies in kJ/mol, from a machine-learned potential, ±2 kJ/mol)

CC(C)(C)COCc1ccccc1 + [H][H] (hydrogen) → CC(C)(C)CO + Cc1ccccc1 (toluene): ΔH -69.9 kJ/mol
  broken: O-C in CC(C)(C)COCc1ccccc1 304.4, H-H in [H][H] (hydrogen) 435.4
  formed: O-H in CC(C)(C)CO 435.0, C-H in Cc1ccccc1 (toluene) 374.7

CC(C)COC(=O)CN=[N+]=[N-] + C (methane) → CC(C)C (isobutane) + COC(=O)CN=[N+]=[N-]: ΔH 23.4 kJ/mol
  broken: C-C in CC(C)COC(=O)CN=[N+]=[N-] 372.9, C-H in C (methane) 438.0
  formed: C-C in CC(C)C (isobutane) 369.2, C-H in COC(=O)CN=[N+]=[N-] 418.3